## Reaction thermochemistry, calculated (isolated molecules, 298.15 K, machine-learned potential, ±0.5 kcal/mol)

| reaction | type | ΔH (kcal/mol) | ΔG (kcal/mol) | log10 K |
| --- | --- | --- | --- | --- |
| ClC1=CC1 + hydrogen bromide (Br) → ClC1(Br)CC1 | addition of hydrogen bromide to the C=C bond | -38.6 | -27.3 | 20.0 |
| ClC1C=C1 + water (O) → OC1C=C1 + hydrogen chloride (Cl) | exchange of chlorine for hydroxyl | 4.5 | 5.1 | -3.7 |
| ClCC1=CC1 + methane (C) → CC1=CC1 + chloromethane (CCl) | exchange of groups with methane | 1.8 | 0.7 | -0.5 |
| ClCC1=CC1CCl + bromine (BrBr) → ClCC1C(Br)C1(Br)CCl | addition of bromine to the C=C bond | -46.3 | -33.7 | 24.7 |
| FC(F)C1=CC1CCl + methane (C) → CC1=CC1CCl + FCF | exchange of groups with methane | 1.5 | -0.1 | 0.1 |
| FC(F)C1C=C1 + chlorine (ClCl) → FC(F)(Cl)C1C=C1 + hydrogen chloride (Cl) | chlorination of a saturated carbon | -30.5 | -29.8 | 21.8 |
| FC1=CC1 + hydrogen chloride (Cl) → FC1(Cl)CC1 | addition of hydrogen chloride to the C=C bond | -42.7 | -31.5 | 23.1 |
| FCC1C=C1C1CC1 + hydrogen bromide (Br) → FCC1C(Br)C1C1CC1 | addition of hydrogen bromide to the C=C bond | -33.4 | -22.1 | 16.2 |
| N#CC1=CC1C1CC1 + water (O) → N#CC1C(O)C1C1CC1 | addition of water to the C=C bond | -33.7 | -21.9 | 16.1 |
| N#CC1=CC1[SiH3] + hydrogen chloride (Cl) → N#CC1C([SiH3])C1Cl | addition of hydrogen chloride to the C=C bond | -40.1 | -28.6 | 20.9 |
| N#CC1C=C1 + hydrogen ([H][H]) → cyanocyclopropane (N#CC1CC1) | hydrogenation of the C=C bond | -54.1 | -45.0 | 33.0 |
| N#CCC1C=C1 + hydrogen ([H][H]) → cyanomethylcyclopropane (N#CCC1CC1) | hydrogenation of the C=C bond | -54.0 | -44.6 | 32.7 |